Conformers (calculated, gas phase, atoms numbered as in the SMILES, hydrogens last, from a machine-learned potential, ±0.1 kcal/mol)

O/N=C/N1CC[C@@H](/C=C/[C@H]2SC[C@@H]3CCCCC[C@@H]32)O1

conformer  shape                                                                       relative energy (kcal/mol)
1          H21-O1-N2-C3 179°; N2-C3-N4-C5 -25°; C6-C7-C8-C9 109°; C8-C9-C10-S11 117°   0.00
2          H21-O1-N2-C3 -180°; N2-C3-N4-C5 -21°; C6-C7-C8-C9 117°; C8-C9-C10-S11 116°  1.26
3          H21-O1-N2-C3 -178°; N2-C3-N4-C5 25°; C6-C7-C8-C9 -124°; C8-C9-C10-S11 119°  2.20
4          H21-O1-N2-C3 179°; N2-C3-N4-C5 -27°; C6-C7-C8-C9 104°; C8-C9-C10-S11 115°   2.59

O/N=C/N1CC[C@@H](Cc2ccc3c(c2)NCC3)c2[nH]cnc21

conformer  shape                                                                       relative energy (kcal/mol)
1          H23-O1-N2-C3 178°; N2-C3-N4-C5 7°; C6-C7-C8-C9 171°; C7-C8-C9-C10 68°       0.00
2          H23-O1-N2-C3 -178°; N2-C3-N4-C5 -7°; C6-C7-C8-C9 -178°; C7-C8-C9-C10 -118°  0.12
3          H23-O1-N2-C3 -177°; N2-C3-N4-C5 -8°; C6-C7-C8-C9 -176°; C7-C8-C9-C10 67°    0.16
4          H23-O1-N2-C3 177°; N2-C3-N4-C5 7°; C6-C7-C8-C9 173°; C7-C8-C9-C10 -108°     0.21
5          H23-O1-N2-C3 178°; N2-C3-N4-C5 7°; C6-C7-C8-C9 -65°; C7-C8-C9-C10 105°      2.60

O/N=C/N1CC[C@@H]1S

conformer  shape                                                    relative energy (kcal/mol)
1          H9-O1-N2-C3 180°; N2-C3-N4-C5 20°; C6-C7-S8-H16 -51°     0.00
2          H9-O1-N2-C3 -179°; N2-C3-N4-C5 151°; C6-C7-S8-H16 -163°  0.77
3          H9-O1-N2-C3 -180°; N2-C3-N4-C5 -135°; C6-C7-S8-H16 176°  0.79
4          H9-O1-N2-C3 -180°; N2-C3-N4-C5 18°; C6-C7-S8-H16 157°    1.33
5          H9-O1-N2-C3 -179°; N2-C3-N4-C5 19°; C6-C7-S8-H16 112°    1.50

16
O/N=C/N1CC[C@@H]1S conformer 1, 0.00 kcal/mol
O 2.183 2.541 -1.169
N 1.699 1.223 -1.003
C 0.528 1.263 -0.497
N -0.192 0.106 -0.315
C 0.433 -1.226 -0.270
C -0.679 -1.659 0.705
C -0.954 -0.158 0.913
S -2.628 0.484 0.994
H 3.052 2.390 -1.546
H 0.034 2.193 -0.229
H 1.424 -1.194 0.189
H 0.493 -1.722 -1.234
H -0.386 -2.219 1.587
H -1.507 -2.154 0.205
H -0.460 0.228 1.809
H -3.041 -0.098 -0.139

16
O/N=C/N1CC[C@@H]1S conformer 2, 0.77 kcal/mol
O -2.430 -1.907 -1.450
N -1.481 -1.465 -0.496
C -1.198 -0.239 -0.726
N -0.365 0.459 0.102
C 0.508 1.578 -0.275
C 1.342 1.258 0.986
C 0.618 -0.106 1.017
S 1.715 -1.383 0.319
H -2.579 -2.815 -1.180
H -1.639 0.310 -1.553
H 0.007 2.543 -0.312
H 1.059 1.400 -1.200
H 2.420 1.225 0.864
H 1.074 1.881 1.834
H 0.200 -0.457 1.955
H 0.746 -2.283 0.115

16
O/N=C/N1CC[C@@H]1S conformer 3, 0.79 kcal/mol
O 3.133 -1.277 -0.130
N 1.739 -1.094 -0.279
C 1.350 -0.153 0.495
N 0.016 0.152 0.597
C -0.514 1.530 0.582
C -1.772 0.979 -0.122
C -0.942 -0.282 -0.423
S -1.783 -1.849 -0.167
H 3.309 -1.990 -0.746
H 2.039 0.403 1.124
H -0.641 1.972 1.567
H 0.065 2.199 -0.059
H -2.144 1.527 -0.980
H -2.579 0.776 0.577
H -0.493 -0.277 -1.418
H -0.784 -2.616 -0.618

16
O/N=C/N1CC[C@@H]1S conformer 4, 1.33 kcal/mol
O -3.150 -0.336 -1.493
N -2.249 -0.266 -0.406
C -1.135 0.209 -0.811
N -0.116 0.456 0.075
C -0.064 -0.137 1.420
C 1.473 -0.116 1.312
C 1.276 0.076 -0.203
S 2.335 1.299 -0.995
H -3.937 -0.694 -1.078
H -0.958 0.476 -1.850
H -0.532 0.469 2.191
H -0.484 -1.145 1.438
H 2.015 -1.004 1.615
H 1.910 0.766 1.774
H 1.354 -0.863 -0.755
H 2.260 0.809 -2.236

O/N=C\N1CC[C@@H]1S

conformer  shape                                                     relative energy (kcal/mol)
1          H9-O1-N2-C3 179°; N2-C3-N4-C5 39°; C6-C7-S8-H16 -52°      0.00
2          H9-O1-N2-C3 -180°; N2-C3-N4-C5 -37°; C6-C7-S8-H16 -44°    0.88
3          H9-O1-N2-C3 -180°; N2-C3-N4-C5 -38°; C6-C7-S8-H16 180°    1.19
4          H9-O1-N2-C3 -180°; N2-C3-N4-C5 -156°; C6-C7-S8-H16 -178°  1.28
5          H9-O1-N2-C3 -180°; N2-C3-N4-C5 -35°; C6-C7-S8-H16 82°     2.48

16
O/N=C\N1CC[C@@H]1S conformer 1, 0.00 kcal/mol
O 0.623 0.244 2.656
N -0.193 1.328 2.245
C -0.382 1.284 0.980
N 0.103 0.372 0.077
C 0.242 -1.088 0.275
C 0.008 -1.263 -1.237
C -0.529 0.179 -1.232
S -0.095 1.340 -2.532
H 0.694 0.402 3.599
H -0.956 2.102 0.566
H -0.566 -1.500 0.881
H 1.199 -1.390 0.686
H -0.688 -2.033 -1.553
H 0.936 -1.342 -1.797
H -1.622 0.211 -1.182
H 1.227 1.153 -2.431

16
O/N=C\N1CC[C@@H]1S conformer 2, 0.88 kcal/mol
O -0.289 -2.236 -1.501
N 0.573 -2.480 -0.399
C 0.503 -1.514 0.439
N -0.261 -0.382 0.367
C -0.602 0.411 -0.829
C -0.739 1.642 0.090
C -0.059 0.807 1.196
S 1.653 1.260 1.604
H -0.142 -3.016 -2.037
H 1.107 -1.627 1.330
H 0.222 0.477 -1.540
H -1.494 0.071 -1.342
H -1.772 1.880 0.329
H -0.208 2.540 -0.207
H -0.561 0.765 2.161
H 2.069 1.402 0.338

16
O/N=C\N1CC[C@@H]1S conformer 3, 1.19 kcal/mol
O -0.361 2.497 1.058
N -0.098 1.516 2.046
C 0.279 0.423 1.495
N 0.445 0.156 0.164
C -0.388 0.625 -0.960
C 0.033 -0.643 -1.729
C 0.562 -1.193 -0.388
S -0.585 -2.457 0.250
H -0.625 3.246 1.594
H 0.534 -0.372 2.183
H -0.085 1.584 -1.364
H -1.449 0.647 -0.710
H 0.833 -0.467 -2.441
H -0.761 -1.219 -2.195
H 1.571 -1.595 -0.368
H 0.094 -2.750 1.365

16
O/N=C\N1CC[C@@H]1S conformer 4, 1.28 kcal/mol
O -1.086 -2.221 -0.359
N -2.042 -1.399 0.297
C -1.628 -0.190 0.384
N -0.481 0.400 -0.068
C 0.059 1.623 0.551
C 1.477 1.150 0.175
C 0.855 -0.203 -0.227
S 1.349 -0.723 -1.878
H -1.527 -3.072 -0.348
H -2.328 0.484 0.863
H -0.114 1.666 1.628
H -0.288 2.543 0.086
H 1.898 1.686 -0.672
H 2.199 1.108 0.982
H 1.035 -1.010 0.478
H 0.621 -1.843 -1.892

O/N=C/N1CC[C@@H]2CCNCC[C@@H]3CCCC[C@@]32C1

conformer  shape                                                                                            relative energy (kcal/mol)
1          H20-O1-N2-C3 -178°; N2-C3-N4-C5 -149°; C12 on C13 axial; C19 on C18 axial; C7 on C18 equatorial  0.00
2          H20-O1-N2-C3 178°; N2-C3-N4-C5 9°; C12 on C13 axial; C19 on C18 axial; C7 on C18 equatorial      0.08
3          H20-O1-N2-C3 -177°; N2-C3-N4-C5 -149°; C12 on C13 axial; C19 on C18 axial; C7 on C18 equatorial  2.50
4          H20-O1-N2-C3 178°; N2-C3-N4-C5 8°                                                                3.16

O/N=C/N1CC[C@@H]2CCNCC[C@H]3CCCC[C@]32C1

conformer  shape                                                                                          relative energy (kcal/mol)
1          H20-O1-N2-C3 177°; N2-C3-N4-C5 150°; C12 on C13 axial; C19 on C18 axial; C7 on C18 equatorial  0.00
2          H20-O1-N2-C3 177°; N2-C3-N4-C5 150°; C12 on C13 axial; C19 on C18 axial; C7 on C18 equatorial  0.89
3          H20-O1-N2-C3 -177°; N2-C3-N4-C5 -8°; C12 on C13 axial; C19 on C18 axial; C7 on C18 equatorial  0.92
4          H20-O1-N2-C3 -178°; N2-C3-N4-C5 -8°; C12 on C13 axial; C19 on C18 axial; C7 on C18 equatorial  1.02